**Calculated vibrations (gas phase, harmonic)**

c1ccc(CSSCc2ccco2)cc1, C12H12OS2:

Harmonic vibrations (cm^-1): 30, 40, 47, 66, 74, 111, 139, 187, 218, 302, 327, 343, 366, 411, 478, 528, 573, 609, 621, 628, 675, 708, 717, 720, 752, 778, 821, 824, 857, 870, 881, 888, 901, 931, 955, 986, 1004, 1018, 1030, 1050, 1096, 1098, 1149, 1157, 1174, 1186, 1200, 1228, 1236, 1265, 1273, 1290, 1334, 1364, 1425, 1451, 1469, 1489, 1533, 1545, 1633, 1638, 1653, 3053, 3061, 3126, 3135, 3170, 3179, 3188, 3196, 3206, 3260, 3270, 3290
Zero-point energy: 5.733 eV
Entropy at 298.15 K (vibrations below 60 cm^-1 counted as 60): 502.4 J/(mol K)
Rotational constants (GHz): 0.794, 0.345, 0.299

O=C(N[C@H]1CCC[C@@H]2CCS[C@H]21)n1ncnn1, C10H15N5OS:

Harmonic vibrations (cm^-1): 33, 40, 55, 73, 104, 140, 172, 179, 211, 242, 282, 302, 334, 381, 412, 427, 486, 508, 522, 548, 560, 679, 689, 696, 719, 762, 776, 818, 849, 864, 882, 888, 900, 929, 956, 989, 998, 1010, 1038, 1042, 1063, 1074, 1099, 1119, 1132, 1140, 1169, 1185, 1206, 1213, 1232, 1250, 1250, 1280, 1291, 1296, 1312, 1317, 1326, 1341, 1356, 1362, 1377, 1385, 1394, 1399, 1416, 1489, 1490, 1492, 1494, 1504, 1507, 1546, 1839, 3000, 3019, 3033, 3037, 3038, 3042, 3052, 3073, 3077, 3091, 3097, 3114, 3134, 3298, 3557
Zero-point energy: 7.160 eV
Entropy at 298.15 K (vibrations below 60 cm^-1 counted as 60): 511.7 J/(mol K)
Rotational constants (GHz): 0.713, 0.278, 0.236

O=C(Nc1nnc[nH]1)c1ccccc1, C9H8N4O:

Harmonic vibrations (cm^-1): 41, 53, 92, 106, 176, 224, 297, 333, 380, 409, 424, 494, 540, 624, 630, 668, 694, 704, 724, 726, 778, 810, 830, 862, 910, 949, 970, 997, 1016, 1018, 1037, 1039, 1052, 1093, 1103, 1137, 1177, 1204, 1241, 1278, 1330, 1356, 1365, 1461, 1484, 1498, 1534, 1568, 1630, 1646, 1653, 1724, 3178, 3190, 3201, 3210, 3216, 3284, 3611, 3647
Zero-point energy: 4.564 eV
Entropy at 298.15 K (vibrations below 60 cm^-1 counted as 60): 437.4 J/(mol K)
Rotational constants (GHz): 2.540, 0.327, 0.293

Nc1ccc(/C=N\OC(=O)C[C@H]2CO2)cc1, C11H12N2O3:

Harmonic vibrations (cm^-1): 17, 34, 52, 70, 86, 108, 137, 153, 218, 233, 282, 334, 377, 385, 396, 416, 448, 486, 530, 547, 556, 579, 583, 648, 728, 738, 804, 827, 845, 848, 855, 880, 898, 909, 936, 969, 986, 990, 1012, 1031, 1086, 1090, 1128, 1154, 1157, 1177, 1192, 1206, 1229, 1236, 1294, 1322, 1335, 1364, 1369, 1386, 1449, 1467, 1473, 1539, 1556, 1620, 1653, 1670, 1680, 1820, 3075, 3113, 3118, 3153, 3160, 3172, 3178, 3188, 3211, 3260, 3583, 3691
Zero-point energy: 5.981 eV
Entropy at 298.15 K (vibrations below 60 cm^-1 counted as 60): 516.2 J/(mol K)
Rotational constants (GHz): 1.953, 0.179, 0.166

N#CCOC(=O)NCc1ccccc1, C10H10N2O2:

Harmonic vibrations (cm^-1): 18, 26, 41, 73, 75, 168, 200, 234, 296, 302, 334, 378, 409, 450, 506, 516, 600, 621, 630, 700, 713, 763, 786, 826, 864, 882, 927, 935, 993, 1011, 1017, 1024, 1045, 1050, 1069, 1109, 1170, 1174, 1202, 1237, 1252, 1284, 1316, 1336, 1363, 1395, 1406, 1474, 1487, 1491, 1534, 1560, 1635, 1655, 1806, 2302, 3071, 3099, 3127, 3160, 3170, 3179, 3188, 3199, 3209, 3642
Zero-point energy: 5.128 eV
Entropy at 298.15 K (vibrations below 60 cm^-1 counted as 60): 476.1 J/(mol K)
Rotational constants (GHz): 1.315, 0.377, 0.316

O=P(O)(O)OC[C@H](O)C1CCC1, C6H13O5P:

Harmonic vibrations (cm^-1): 45, 59, 83, 128, 142, 176, 183, 228, 236, 312, 350, 381, 385, 445, 450, 462, 498, 535, 605, 647, 696, 777, 790, 815, 905, 913, 939, 943, 960, 965, 974, 1005, 1054, 1063, 1097, 1125, 1142, 1150, 1174, 1208, 1232, 1260, 1266, 1274, 1290, 1297, 1304, 1307, 1358, 1365, 1415, 1468, 1484, 1491, 1502, 1519, 2995, 3048, 3058, 3063, 3070, 3072, 3117, 3125, 3126, 3138, 3677, 3743, 3865
Zero-point energy: 5.578 eV
Entropy at 298.15 K (vibrations below 60 cm^-1 counted as 60): 466.3 J/(mol K)
Rotational constants (GHz): 1.854, 0.451, 0.444